## Computed enthalpies of homolysis (gas phase, 298.15 K, ±0.5 kcal/mol)

### OCc1cscc1-c1ccccc1

bond  radicals formed                                 enthalpy of homolysis (kcal/mol)
C-C   OCc1[c]csc1 + phenyl radical, [c]1ccccc1        121.3
C-H   OCc1cs[c]c1-c1ccccc1 + hydrogen atom, [H]       117.8
C-H   OCc1[c]scc1-c1ccccc1 + hydrogen atom, [H]       117.5
C-H   OCc1cscc1-c1cc[c]cc1 + hydrogen atom, [H]       112.8
C-H   OCc1cscc1-c1[c]cccc1 + hydrogen atom, [H]       112.6
C-H   OCc1cscc1-c1c[c]ccc1 + hydrogen atom, [H]       112.5
O-H   [O]Cc1cscc1-c1ccccc1 + hydrogen atom, [H]       106.1
C-C   [CH2]O + [c]1cscc1-c1ccccc1                     101.7
C-H   O[CH]c1cscc1-c1ccccc1 + hydrogen atom, [H]      84.7
C-O   hydroxyl radical, [OH] + [CH2]c1cscc1-c1ccccc1  82.4

### OCc1cscc1C(F)(F)F

bond  radicals formed                                enthalpy of homolysis (kcal/mol)
C-F   OCc1cscc1[C](F)F + fluorine atom, [F]          120.6
C-H   OCc1cs[c]c1C(F)(F)F + hydrogen atom, [H]       119.2
C-H   OCc1[c]scc1C(F)(F)F + hydrogen atom, [H]       118.6
C-C   OCc1[c]csc1 + F[C](F)F                         113.4
O-H   [O]Cc1cscc1C(F)(F)F + hydrogen atom, [H]       105.1
C-C   [CH2]O + FC(F)(F)c1[c]csc1                     103.2
C-H   O[CH]c1cscc1C(F)(F)F + hydrogen atom, [H]      83.9
C-O   hydroxyl radical, [OH] + [CH2]c1cscc1C(F)(F)F  82.1

### OCc1cscc1C1CC1

bond  radicals formed                             enthalpy of homolysis (kcal/mol)
C-H   OCc1cs[c]c1C1CC1 + hydrogen atom, [H]       117.2
C-H   OCc1[c]scc1C1CC1 + hydrogen atom, [H]       116.5
C-C   OCc1[c]csc1 + [CH]1CC1                      115.3
C-H   OCc1cscc1C1[CH]C1 + hydrogen atom, [H]      107.9
O-H   [O]Cc1cscc1C1CC1 + hydrogen atom, [H]       105.1
C-C   [CH2]O + [c]1cscc1C1CC1                     101.1
C-H   OCc1cscc1[C]1CC1 + hydrogen atom, [H]       97.3
C-H   O[CH]c1cscc1C1CC1 + hydrogen atom, [H]      83.6
C-O   hydroxyl radical, [OH] + [CH2]c1cscc1C1CC1  81.1

### OCc1cscc1CO

bond  radicals formed                          enthalpy of homolysis (kcal/mol)
C-H   OCc1[c]scc1CO + hydrogen atom, [H]       117.6
O-H   [O]Cc1cscc1CO + hydrogen atom, [H]       106.8
C-C   [CH2]O + OCc1[c]csc1                     105.2
C-H   O[CH]c1cscc1CO + hydrogen atom, [H]      85.9
C-O   hydroxyl radical, [OH] + [CH2]c1cscc1CO  84.1

### OCc1cscc1Cl

bond  radicals formed                          enthalpy of homolysis (kcal/mol)
C-H   OCc1cs[c]c1Cl + hydrogen atom, [H]       119.5
C-H   OCc1[c]scc1Cl + hydrogen atom, [H]       118.0
O-H   [O]Cc1cscc1Cl + hydrogen atom, [H]       105.3
C-C   [CH2]O + Clc1[c]csc1                     104.2
C-Cl  OCc1[c]csc1 + chlorine atom, [Cl]        99.0
C-H   O[CH]c1cscc1Cl + hydrogen atom, [H]      84.0
C-O   hydroxyl radical, [OH] + [CH2]c1cscc1Cl  81.9

### OCc1cscc1F

bond  radicals formed                         enthalpy of homolysis (kcal/mol)
C-F   OCc1[c]csc1 + fluorine atom, [F]        125.7
C-H   OCc1cs[c]c1F + hydrogen atom, [H]       120.0
C-H   OCc1[c]scc1F + hydrogen atom, [H]       118.2
O-H   [O]Cc1cscc1F + hydrogen atom, [H]       105.1
C-C   [CH2]O + Fc1[c]csc1                     103.4
C-H   O[CH]c1cscc1F + hydrogen atom, [H]      83.7
C-O   hydroxyl radical, [OH] + [CH2]c1cscc1F  81.3

### Oc1cscc1C(F)(F)F

bond  radicals formed                             enthalpy of homolysis (kcal/mol)
C-H   Oc1[c]scc1C(F)(F)F + hydrogen atom, [H]     119.3
C-F   Oc1cscc1[C](F)F + fluorine atom, [F]        119.1
C-H   Oc1cs[c]c1C(F)(F)F + hydrogen atom, [H]     118.9
C-C   Oc1[c]csc1 + F[C](F)F                       112.5
C-O   hydroxyl radical, [OH] + FC(F)(F)c1[c]csc1  111.1
O-H   [O]c1cscc1C(F)(F)F + hydrogen atom, [H]     83.9

### Oc1cscc1C1CC1

bond  radicals formed                          enthalpy of homolysis (kcal/mol)
C-H   Oc1[c]scc1C1CC1 + hydrogen atom, [H]     119.4
C-H   Oc1cs[c]c1C1CC1 + hydrogen atom, [H]     117.8
C-C   Oc1[c]csc1 + [CH]1CC1                    116.6
C-O   hydroxyl radical, [OH] + [c]1cscc1C1CC1  111.4
C-H   Oc1cscc1C1[CH]C1 + hydrogen atom, [H]    108.7
C-H   Oc1cscc1[C]1CC1 + hydrogen atom, [H]     97.4
O-H   [O]c1cscc1C1CC1 + hydrogen atom, [H]     81.3